# Geometry of COC1CCCC1 (methoxycyclopentane), C6H12O, computed (gas phase, Å, at the energy minimum)

Rotational constants (GHz): 5.769, 1.789, 1.475

19
COC1CCCC1 C6H12O
H 1.331 -0.202 -3.399
C -0.619 0.873 1.526
O 0.816 -0.643 -1.499
H -1.335 -1.025 2.341
H -1.674 1.060 1.323
C -0.081 -0.314 -0.462
H 1.104 -1.604 0.731
C 0.178 1.022 0.232
H -0.511 -2.242 0.462
H -0.385 0.076 -3.026
C 0.638 0.158 -2.644
H -0.118 1.890 -0.354
H -1.106 -0.316 -0.860
H 1.249 1.093 0.440
C -0.416 -0.600 1.941
C 0.051 -1.332 0.666
H 0.851 1.210 -2.440
H -0.310 1.576 2.297
H 0.337 -0.681 2.724